Distorted molecules, computed positions (Å) and forces (eV/Å, ±0.009). Atoms in the order of the SMILES, hydrogens last

CC(=O)O[C@@H]1C[C@@H]1N(C)C

Energy above the relaxed shape: 8.36 eV

23
positions, forces
C 1.03 3.35 -0.17 -1.21 -4.53 -2.38
C 1.39 1.67 -0.46 -10.78 9.96 -0.99
O 2.40 1.29 -0.33 10.61 -5.77 1.17
O 0.24 1.06 -0.99 -1.65 22.94 9.21
C 0.42 0.11 -1.51 3.66 -24.61 -10.62
C -0.84 -0.81 -1.80 -3.71 1.24 -4.44
C -0.05 -1.03 -0.66 -0.75 -7.78 3.95
N -0.78 -0.86 0.61 5.49 2.69 1.35
C -1.79 -1.75 1.07 1.48 2.78 2.74
C 0.38 -0.84 1.71 -10.06 2.70 1.05
H 0.21 3.13 0.46 -0.72 0.82 1.46
H 1.92 3.75 0.17 1.19 0.86 0.98
H 0.62 3.81 -1.07 0.42 -0.23 0.12
H 1.40 -0.36 -2.04 -1.90 2.23 0.74
H -1.88 -0.28 -1.78 1.96 -0.37 0.97
H -1.08 -1.53 -2.65 1.60 0.80 1.00
H 0.49 -2.16 -0.60 -0.75 2.90 -0.56
H -2.51 -1.61 0.42 -4.04 0.24 -3.03
H -1.57 -2.76 1.11 0.87 -2.35 0.58
H -2.13 -1.25 2.03 0.33 -1.33 -0.95
H -0.03 -0.40 2.66 0.48 -0.81 -1.03
H 1.20 -0.45 1.48 6.18 4.56 -2.62
H 0.67 -1.75 1.76 1.30 -6.94 1.32

O/N=C(\Cc1ccccc1)c1ccc(Cl)cc1

Energy above the relaxed shape: 5.57 eV

29
positions, forces
O 2.18 -2.35 0.74 4.36 -2.11 -1.05
N 1.71 -1.92 -0.55 0.50 0.05 2.07
C 0.58 -1.36 -0.32 1.16 0.63 -4.66
C -0.20 -1.38 0.89 -1.26 -4.64 1.06
C -0.13 -0.22 1.70 3.12 4.85 2.54
C -1.17 0.33 2.41 1.24 3.63 2.01
C -1.18 1.50 3.22 4.68 0.15 -0.88
C 0.28 2.18 3.31 -14.11 2.22 5.91
C 1.16 1.64 2.65 7.78 0.14 -2.15
C 1.07 0.56 1.89 0.26 -4.98 -3.79
C 0.07 -0.65 -1.62 1.09 -3.00 2.90
C 0.55 -0.93 -2.88 2.53 -1.80 -2.92
C -0.06 -0.36 -4.11 5.47 -3.45 4.71
C -0.98 0.49 -3.73 -3.38 2.42 -5.46
Cl -1.75 1.23 -5.25 0.19 0.12 0.96
C -1.63 0.71 -2.59 0.25 -0.84 4.81
C -1.06 0.03 -1.42 -3.88 4.35 -0.64
H 3.16 -2.76 0.54 -3.86 1.55 0.55
H -1.25 -1.57 0.53 0.90 0.02 0.81
H 0.16 -2.35 1.58 -1.03 2.33 -1.98
H -2.04 -0.10 2.28 -4.78 -2.39 -0.48
H -2.03 1.95 3.76 0.51 -0.64 -0.56
H 0.19 3.02 4.02 1.15 -0.22 -0.70
H 2.07 2.20 2.79 1.12 -0.49 -0.69
H 1.99 0.22 1.36 -0.80 0.21 0.41
H 1.55 -1.68 -2.96 -2.93 2.20 0.14
H 0.57 -0.55 -4.97 -0.95 0.38 -0.63
H -2.46 1.38 -2.50 -0.11 0.04 -0.16
H -1.49 0.31 -0.37 0.80 -0.74 -2.12

O=C(/C=C/[C@@H](O)c1ccncc1)[N+](=O)[O-]

Energy above the relaxed shape: 4.85 eV

23
positions, forces
O 0.71 -1.93 -3.04 -3.32 2.01 -0.85
C -0.17 -1.04 -3.08 5.57 -1.42 2.39
C -0.09 0.07 -2.03 -10.86 2.12 -10.02
C 0.67 0.06 -1.10 3.51 4.07 8.83
C 0.65 1.16 0.13 2.98 -5.21 -3.30
O -0.20 2.05 -0.17 -4.67 0.48 -5.01
C 0.38 0.36 1.29 1.30 1.20 2.69
C 1.33 0.17 2.31 3.29 -0.97 -0.83
C 1.02 -0.62 3.50 2.90 4.78 -2.32
N -0.23 -0.75 3.75 -0.37 -2.72 2.38
C -1.09 -0.60 2.81 -5.69 0.36 -0.02
C -0.91 0.10 1.59 -2.70 -2.91 1.20
N -1.11 -0.91 -4.20 -0.31 -3.02 -2.77
O -2.00 -0.10 -4.04 -0.17 0.06 -0.56
O -0.97 -1.76 -5.18 -0.45 2.91 2.97
H -0.97 0.91 -2.21 2.53 -1.99 0.74
H 1.28 -0.70 -0.97 3.30 -3.55 0.82
H 1.61 1.54 0.00 2.65 0.53 0.79
H -0.31 2.75 0.36 -0.28 3.84 3.39
H 2.46 0.59 2.06 -2.95 -1.34 0.89
H 1.81 -0.56 4.26 -0.54 -0.84 0.04
H -2.23 -0.97 3.23 3.03 1.31 -1.74
H -1.83 0.18 0.96 1.25 0.29 0.29

O=P(O)(O)Oc1cccc(Cl)c1

Energy above the relaxed shape: 0.16 eV

18
positions, forces
O 2.01 -1.38 1.73 -0.31 -0.68 0.07
P 1.65 0.02 1.73 1.59 1.69 -0.65
O 1.92 0.80 3.07 -0.14 -0.28 0.14
O 2.50 0.88 0.65 -1.22 -0.39 0.91
O 0.18 0.49 1.43 -0.36 -0.28 -0.72
C -0.43 0.15 0.20 0.08 1.45 0.93
C -0.55 -1.14 -0.19 -0.03 -1.37 -0.31
C -1.22 -1.42 -1.37 0.15 -0.32 -0.42
C -1.74 -0.41 -2.15 -0.79 0.17 -0.61
C -1.63 0.92 -1.70 0.01 -1.28 -0.28
Cl -2.33 2.15 -2.64 -0.21 0.62 -0.30
C -0.97 1.20 -0.53 0.38 0.51 0.35
H 1.92 0.20 3.84 0.02 0.12 -0.21
H 3.30 0.42 0.41 0.28 -0.23 -0.07
H -0.11 -1.93 0.39 0.06 -0.09 0.18
H -1.29 -2.45 -1.70 -0.06 0.20 0.08
H -2.29 -0.64 -3.09 0.60 0.29 0.88
H -0.84 2.22 -0.19 -0.07 -0.12 0.03